Reaction thermochemistry (computed, gas phase, 298.15 K, from a machine-learned potential, ±3 kJ/mol)

{"reaction": "Fc1ccccc1C1CC1 + chlorine (ClCl) → Fc1ccc(Cl)cc1C1CC1 + hydrogen chloride (Cl)", "type": "chlorination of the aromatic ring", "reaction_enthalpy_kj_per_mol": -120.8}
{"reaction": "Fc1ccccc1C1CC1 + hydrogen ([H][H]) → CC(C)c1ccccc1F", "type": "opening of the three-membered ring with hydrogen", "reaction_enthalpy_kj_per_mol": -155.3}
{"reaction": "Fc1ccccc1C1CC1 + nitric acid (O[N+](=O)[O-]) → O=[N+]([O-])c1cccc(C2CC2)c1F + water (O)", "type": "nitration of the aromatic ring with nitric acid", "reaction_enthalpy_kj_per_mol": -98.8}
{"reaction": "Fc1ccccc1C1CC1 + chlorine (ClCl) → Fc1ccccc1C1CC1Cl + hydrogen chloride (Cl)", "type": "chlorination of a saturated carbon", "reaction_enthalpy_kj_per_mol": -117.8}